A molecule relaxed and distorted, calculated positions (nm). Atoms in the order of the SMILES, hydrogens last

## C#C/C=C/SCC=C

179.1 kJ/mol higher:
atom x y z
C1 0.0789 0.3118 -0.2447
C2 0.1220 0.2208 -0.1848
C3 0.1690 0.1062 -0.1108
C4 0.0998 0.0394 -0.0326
S5 0.1544 -0.0930 0.0796
C6 0.0067 -0.1802 0.0943
C7 -0.1015 -0.1104 0.1615
C8 -0.2224 -0.0898 0.0952
H9 0.0486 0.3946 -0.3056
H10 0.2737 0.0875 -0.1103
H11 -0.0118 0.0557 -0.0250
H12 -0.0239 -0.2243 -0.0053
H13 0.0454 -0.2706 0.1664
H14 -0.0889 -0.0762 0.2637
H15 -0.2446 -0.1200 0.0123
H16 -0.2992 -0.0347 0.1553

Relaxed:
atom x y z
C1 0.0795 0.3109 -0.2532
C2 0.1205 0.2194 -0.1857
C3 0.1715 0.1121 -0.1075
C4 0.0927 0.0373 -0.0286
S5 0.1554 -0.0863 0.0767
C6 0.0068 -0.1891 0.0974
C7 -0.1046 -0.1153 0.1634
C8 -0.2211 -0.0898 0.1040
H9 0.0431 0.3914 -0.3119
H10 0.2780 0.0928 -0.1127
H11 -0.0140 0.0557 -0.0232
H12 -0.0235 -0.2287 0.0006
H13 0.0412 -0.2720 0.1593
H14 -0.0854 -0.0792 0.2637
H15 -0.2412 -0.1242 0.0033
H16 -0.2992 -0.0350 0.1545